Distorted molecules, calculated positions (Å), displacements from the relaxed shape (Å), forces (kJ/mol/Å, ±0.9) and work on the way back, half of force times distance (kJ/mol). Atoms in the order of the SMILES, hydrogens last

## O/C(=C/c1ccco1)CC1CC1

O1: at (2.208, -1.705, 0.946); moved by (-0.094, -0.030, 0.044); force (853.0, -690.6, 595.9); work (16.6)
C2: at (1.339, -1.193, 0.333); moved by (0.091, -0.074, 0.102); force (-931.9, 663.0, -586.2); work (96.8)
C3: at (0.102, -1.707, 0.218); moved by (0.024, 0.062, 0.107); force (-74.3, -84.1, -89.7); work (8.3)
C4: at (-1.123, -1.423, -0.482); moved by (0.023, -0.076, 0.047); force (924.0, 599.9, 74.2); work (10.4)
C5: at (-2.182, -1.957, -0.775); moved by (0.127, 0.080, -0.057); force (-613.8, -1310.9, 230.9); work (98.0)
C6: at (-3.030, -1.319, -1.484); moved by (0.177, -0.168, -0.093); force (-494.7, 846.9, -441.5); work (94.4)
C7: at (-2.287, 0.051, -1.591); moved by (0.243, 0.043, -0.028); force (-1006.7, -297.0, -362.8); work (123.6)
O8: at (-1.171, -0.191, -1.175); moved by (0.101, -0.101, -0.131); force (613.8, 137.1, 335.1); work (-2.1)
C9: at (1.709, 0.464, -0.324); moved by (0.096, 0.223, -0.058); force (-1590.5, 327.0, 953.0); work (67.5)
C10: at (1.651, 1.326, 0.855); moved by (-0.056, 0.087, -0.012); force (580.8, -887.2, 305.8); work (56.7)
C11: at (0.402, 1.806, 1.344); moved by (-0.047, -0.086, -0.014); force (304.1, 313.9, 456.4); work (23.8)
C12: at (1.561, 2.601, 0.581); moved by (0.102, -0.088, 0.008); force (-636.0, 434.7, -584.7); work (53.9)
H13: at (2.066, -2.723, 1.230); moved by (0.032, -0.199, -0.033); force (9.9, 326.8, -95.3); work (30.8)
H14: at (-0.008, -2.731, 0.476); moved by (-0.013, 0.028, -0.072); force (31.5, -112.3, 93.5); work (5.1)
H15: at (-2.544, -3.084, -0.535); moved by (-0.051, -0.032, -0.122); force (145.9, 248.9, 1.2); work (7.8)
H16: at (-4.139, -1.508, -1.777); moved by (0.077, -0.157, -0.075); force (238.4, 21.3, 64.8); work (-5.1)
H17: at (-2.859, 0.962, -2.010); moved by (-0.081, 0.010, 0.000); force (218.5, -108.1, 69.1); work (9.4)
H18: at (2.296, 0.046, -0.726); moved by (-0.283, -0.117, 0.042); force (1569.1, -747.7, -904.7); work (197.3)
H19: at (0.926, 0.676, -1.055); moved by (0.048, 0.096, -0.065); force (-14.2, 6.6, 38.8); work (1.3)
H20: at (2.473, 0.874, 1.762); moved by (0.014, -0.142, 0.151); force (-214.2, 158.5, -257.0); work (32.2)
H21: at (-0.474, 1.577, 0.972); moved by (-0.003, -0.043, 0.112); force (-380.2, -90.3, -243.0); work (11.1)
H22: at (0.310, 2.086, 2.472); moved by (-0.049, -0.009, 0.058); force (48.5, -68.7, -210.4); work (7.0)
H23: at (1.974, 3.374, 0.940); moved by (-0.071, -0.052, -0.160); force (307.3, 491.9, 347.1); work (51.5)
H24: at (1.152, 3.038, -0.486); moved by (-0.053, 0.087, -0.042); force (111.9, -179.3, 209.3); work (15.2)

Sum of the work: 1011.5 kJ/mol. Energy above the relaxed shape: 1067.7 kJ/mol

## N[C@H](CC1CC1)c1ccc(C(F)(F)F)cc1

N1: at (-1.537, -0.913, 1.259); moved by (-0.041, 0.058, -0.034); force (603.7, -526.1, 392.1); work (34.3)
C2: at (-0.640, -1.040, 0.146); moved by (-0.016, -0.054, 0.025); force (-49.8, 133.7, -269.3); work (6.6)
C3: at (0.770, -1.345, 0.495); moved by (-0.020, 0.041, -0.055); force (-11.4, -57.6, 338.1); work (10.4)
C4: at (0.856, -2.707, 1.114); moved by (-0.012, 0.068, -0.014); force (50.6, -196.5, 26.3); work (7.2)
C5: at (2.029, -3.141, 1.983); moved by (-0.011, 0.000, -0.008); force (58.0, 35.3, 29.1); work (0.4)
C6: at (0.673, -2.967, 2.604); moved by (-0.005, 0.020, -0.003); force (80.7, 234.4, -21.7); work (-2.2)
C7: at (-0.595, 0.310, -0.530); moved by (0.005, -0.068, -0.004); force (-47.6, 74.8, -153.9); work (2.4)
C8: at (-0.548, 0.501, -1.949); moved by (0.005, 0.003, -0.036); force (-6.4, 163.7, 400.2); work (7.0)
C9: at (-0.505, 1.776, -2.498); moved by (-0.032, 0.030, 0.020); force (12.9, -353.7, -469.7); work (10.2)
C10: at (-0.489, 2.890, -1.824); moved by (-0.046, 0.000, -0.095); force (-22.3, 207.6, 791.4); work (37.1)
C11: at (-0.337, 4.220, -2.336); moved by (-0.032, -0.011, 0.046); force (40.3, 145.9, -439.0); work (11.5)
F12: at (0.932, 4.523, -2.672); moved by (-0.046, 0.001, -0.025); force (60.4, -15.4, 83.8); work (2.4)
F13: at (-0.933, 4.322, -3.596); moved by (0.026, 0.032, -0.048); force (-39.7, -23.4, 94.9); work (3.2)
F14: at (-0.793, 5.220, -1.635); moved by (-0.020, 0.002, -0.023); force (-39.8, 16.1, 89.9); work (0.6)
C15: at (-0.517, 2.816, -0.292); moved by (-0.021, 0.030, 0.051); force (-22.5, -227.2, -182.9); work (7.8)
C16: at (-0.619, 1.421, 0.272); moved by (-0.043, -0.113, 0.020); force (79.4, 541.7, -25.1); work (32.6)
H17: at (-2.417, -0.828, 1.055); moved by (0.036, -0.036, 0.041); force (-585.2, 93.5, -199.7); work (16.3)
H18: at (-1.518, -1.953, 1.744); moved by (-0.043, -0.078, -0.001); force (1.2, 328.5, -112.6); work (12.8)
H19: at (-0.917, -1.725, -0.685); moved by (0.037, -0.019, -0.044); force (-29.7, -19.2, 63.2); work (1.8)
H20: at (1.114, -0.597, 1.249); moved by (-0.029, 0.064, -0.038); force (-0.1, -36.5, -64.5); work (-0.1)
H21: at (1.397, -1.377, -0.334); moved by (-0.049, -0.067, -0.014); force (91.0, 49.3, -156.7); work (2.8)
H22: at (0.525, -3.519, 0.431); moved by (0.030, 0.042, -0.052); force (-0.9, 56.3, 56.2); work (0.3)
H23: at (2.789, -2.413, 2.228); moved by (0.022, -0.046, 0.041); force (-20.8, 41.3, -6.6); work (1.3)
H24: at (2.528, -4.116, 1.982); moved by (0.082, 0.021, 0.078); force (-78.8, 9.5, -44.8); work (4.9)
H25: at (0.210, -3.828, 2.938); moved by (0.040, 0.053, 0.001); force (-100.4, -146.5, 41.3); work (5.9)
H26: at (0.511, -2.073, 3.253); moved by (0.011, 0.037, 0.042); force (18.2, -83.7, -67.0); work (2.9)
H27: at (-0.491, -0.369, -2.459); moved by (0.094, 0.023, 0.070); force (1.1, -218.4, -215.6); work (10.0)
H28: at (-0.466, 1.794, -3.634); moved by (-0.022, -0.035, -0.040); force (-5.3, 23.4, 147.1); work (3.3)
H29: at (-0.469, 3.772, 0.349); moved by (0.012, 0.094, 0.084); force (-13.6, -181.6, -106.5); work (13.1)
H30: at (-0.584, 1.451, 1.357); moved by (0.048, 0.008, 0.029); force (-23.5, -68.8, -18.3); work (1.1)

Sum of the work: 247.7 kJ/mol. Energy above the relaxed shape: 256.2 kJ/mol